# Conformers, calculated (isolated molecules, atoms numbered as in the SMILES, hydrogens last, ±0.004 eV)

## N#C[C@](O)(c1cccc(C(N)=O)c1)[C@@H]1CSC[C@@H]1F

conformer,shape,ΔE (eV)
1,C2-C3-O4-H20 156°; C2-C3-C5-C6 135°; C8-C9-C10-N11 -158°; C9-C10-N11-H24 173°; C2-C3-C14-C15 -62°,0.000
2,C2-C3-O4-H20 154°; C2-C3-C5-C6 -51°; C8-C9-C10-N11 159°; C9-C10-N11-H24 -21°; C2-C3-C14-C15 -61°,0.010
3,C2-C3-O4-H20 -63°; C2-C3-C5-C6 159°; C8-C9-C10-N11 -163°; C9-C10-N11-H24 174°; C2-C3-C14-C15 56°,0.021
4,C2-C3-O4-H20 157°; C2-C3-C5-C6 -45°; C8-C9-C10-N11 22°; C9-C10-N11-H24 172°; C2-C3-C14-C15 -61°,0.027
5,C2-C3-O4-H20 -66°; C2-C3-C5-C6 -20°; C8-C9-C10-N11 -20°; C9-C10-N11-H24 -21°; C2-C3-C14-C15 55°,0.038

## COc1ccc(-c2ccc(O)cc2)cc1

conformer,shape,ΔE (eV)
1,C1-O2-C3-C4 0°; C5-C6-C7-C8 -141°; C9-C10-O11-H23 -2°,0.000
2,C1-O2-C3-C4 -97°; C5-C6-C7-C8 -141°; C9-C10-O11-H23 1°,0.131

## CC(=O)[C@H]1C[C@H](NCn2ccnc2)CSC[C@H]1[N+](=O)[O-]

conformer,shape,ΔE (eV)
1,C1-C2-C4-C5 107°; C5-C6-N7-C8 91°; C6-N7-C8-N9 -61°; N7-C8-N9-C10 -74°; C16-C17-N18-O19 -100°,0.000
2,C1-C2-C4-C5 -55°; C5-C6-N7-C8 163°; C6-N7-C8-N9 -52°; N7-C8-N9-C10 -65°; C16-C17-N18-O19 56°,0.019
3,C1-C2-C4-C5 88°; C5-C6-N7-C8 169°; C6-N7-C8-N9 -170°; N7-C8-N9-C10 58°; C16-C17-N18-O19 146°,0.069
4,C1-C2-C4-C5 176°; C5-C6-N7-C8 78°; C6-N7-C8-N9 72°; N7-C8-N9-C10 -107°; C16-C17-N18-O19 50°,0.088
5,C1-C2-C4-C5 175°; C5-C6-N7-C8 143°; C6-N7-C8-N9 73°; N7-C8-N9-C10 -103°; C16-C17-N18-O19 48°,0.090

## CC(=O)[C@H]1C[C@H](NCn2ccnc2)CSC[C@@H]1[N+](=O)[O-]

conformer,shape,ΔE (eV)
1,C1-C2-C4-C5 93°; C5-C6-N7-C8 59°; C6-N7-C8-N9 66°; N7-C8-N9-C10 57°; C16-C17-N18-O19 -154°,0.000
2,C1-C2-C4-C5 91°; C5-C6-N7-C8 81°; C6-N7-C8-N9 173°; N7-C8-N9-C10 -92°; C16-C17-N18-O19 -100°,0.076
3,C1-C2-C4-C5 51°; C5-C6-N7-C8 151°; C6-N7-C8-N9 -60°; N7-C8-N9-C10 95°; C16-C17-N18-O19 -94°,0.078
4,C1-C2-C4-C5 95°; C5-C6-N7-C8 171°; C6-N7-C8-N9 -56°; N7-C8-N9-C10 101°; C16-C17-N18-O19 -95°,0.121
5,C1-C2-C4-C5 -65°; C5-C6-N7-C8 91°; C6-N7-C8-N9 -68°; N7-C8-N9-C10 110°; C16-C17-N18-O19 -63°,0.155

## CC(=O)[C@H]1C[C@@H](NCn2ccnc2)CSC[C@@H]1[N+](=O)[O-]

conformer,shape,ΔE (eV)
1,C1-C2-C4-C5 90°; C5-C6-N7-C8 -149°; C6-N7-C8-N9 59°; N7-C8-N9-C10 68°; C16-C17-N18-O19 -138°,0.000
2,C1-C2-C4-C5 90°; C5-C6-N7-C8 -163°; C6-N7-C8-N9 68°; N7-C8-N9-C10 56°; C16-C17-N18-O19 77°,0.021
3,C1-C2-C4-C5 92°; C5-C6-N7-C8 -65°; C6-N7-C8-N9 -65°; N7-C8-N9-C10 124°; C16-C17-N18-O19 -134°,0.071
4,C1-C2-C4-C5 93°; C5-C6-N7-C8 -59°; C6-N7-C8-N9 -173°; N7-C8-N9-C10 57°; C16-C17-N18-O19 75°,0.110
5,C1-C2-C4-C5 91°; C5-C6-N7-C8 -165°; C6-N7-C8-N9 169°; N7-C8-N9-C10 -90°; C16-C17-N18-O19 40°,0.138

## CC(=O)O/N=C/C=C/[S@](C)=O

conformer,shape,ΔE (eV)
1,C1-C2-O4-N5 0°; C2-O4-N5-C6 -179°; N5-C6-C7-C8 179°; C7-C8-S9-C10 119°,0.000
2,C1-C2-O4-N5 178°; C2-O4-N5-C6 178°; N5-C6-C7-C8 179°; C7-C8-S9-C10 118°,0.028
3,C1-C2-O4-N5 -180°; C2-O4-N5-C6 -180°; N5-C6-C7-C8 4°; C7-C8-S9-C10 119°,0.083
4,C1-C2-O4-N5 -1°; C2-O4-N5-C6 179°; N5-C6-C7-C8 -178°; C7-C8-S9-C10 -118°,0.088